**Conformers, computed (gas phase, atoms numbered as in the SMILES, hydrogens last, ±0.004 eV)**

FC(F)(F)[C@H]1C=CCC[C@@H]1Cl:

| conformer | shape | ΔE (eV) |
| --- | --- | --- |
| 1 | F1-C2-C5-C6 -65° | 0.000 |
| 2 | F1-C2-C5-C6 54° | 0.050 |

19
FC(F)(F)[C@H]1C=CCC[C@@H]1Cl conformer 1, 0.000 eV
F 0.0931 2.2268 0.8561
C 1.2599 1.6089 0.6406
F 1.9356 2.3507 -0.2478
F 1.9456 1.6466 1.7876
C 1.0977 0.1793 0.1542
C 0.4546 -0.6789 1.2076
C -0.7362 -1.2582 1.0538
C -1.5903 -1.1011 -0.1658
C -1.1526 0.0840 -1.0146
C 0.3555 0.1305 -1.1840
Cl 0.9029 -1.3303 -2.0798
H 2.1220 -0.1605 -0.0111
H 1.0210 -0.8361 2.1151
H -1.1079 -1.8971 1.8449
H -2.6326 -0.9768 0.1296
H -1.5438 -2.0218 -0.7528
H -1.4528 1.0133 -0.5287
H -1.6246 0.0536 -1.9952
H 0.6526 0.9670 -1.8097

19
FC(F)(F)[C@H]1C=CCC[C@@H]1Cl conformer 2, 0.050 eV
F -2.2743 -1.7754 1.3596
C -1.2282 -1.8595 0.5248
F -1.5520 -2.7492 -0.4111
F -0.2064 -2.3707 1.2241
C -0.8875 -0.4923 -0.0469
C -0.6906 0.4713 1.0999
C 0.3186 1.3373 1.1800
C 1.3587 1.4863 0.1139
C 0.8881 0.8644 -1.1934
C 0.3405 -0.5313 -0.9558
Cl -0.0542 -1.2642 -2.5427
H -1.7585 -0.1952 -0.6370
H -1.4233 0.4221 1.8931
H 0.3903 1.9736 2.0527
H 2.2928 1.0219 0.4427
H 1.5823 2.5425 -0.0397
H 0.0965 1.4750 -1.6322
H 1.6994 0.8096 -1.9168
H 1.1075 -1.1663 -0.5152

O=C(OC[SiH3])OCc1cccs1:

| conformer | shape | ΔE (eV) |
| --- | --- | --- |
| 1 | O1-C2-O3-C4 -1°; C2-O3-C4-Si5 -177°; O1-C2-O6-C7 2°; C2-O6-C7-C8 84°; O6-C7-C8-C9 102° | 0.000 |
| 2 | O1-C2-O3-C4 2°; C2-O3-C4-Si5 84°; O1-C2-O6-C7 -6°; C2-O6-C7-C8 -81°; O6-C7-C8-C9 93° | 0.008 |
| 3 | O1-C2-O3-C4 3°; C2-O3-C4-Si5 85°; O1-C2-O6-C7 -3°; C2-O6-C7-C8 -83°; O6-C7-C8-C9 -103° | 0.010 |
| 4 | O1-C2-O3-C4 2°; C2-O3-C4-Si5 87°; O1-C2-O6-C7 5°; C2-O6-C7-C8 82°; O6-C7-C8-C9 -94° | 0.015 |
| 5 | O1-C2-O3-C4 0°; C2-O3-C4-Si5 179°; O1-C2-O6-C7 0°; C2-O6-C7-C8 177°; O6-C7-C8-C9 101° | 0.040 |

C[Si](C)(C)n1nc2ncc(C(=O)O)nc2n1:

| conformer | shape | ΔE (eV) |
| --- | --- | --- |
| 1 | C1-Si2-N5-N6 1°; C9-C10-C11-O12 0°; C10-C11-O13-H27 0°; hydrogen bond O13-H···N14 2.02 Å | 0.000 |
| 2 | C1-Si2-N5-N6 -179°; C9-C10-C11-O12 0°; C10-C11-O13-H27 -180° | 0.120 |
| 3 | C1-Si2-N5-N6 0°; C9-C10-C11-O12 0°; C10-C11-O13-H27 180° | 0.122 |
| 4 | C1-Si2-N5-N6 0°; C9-C10-C11-O12 180°; C10-C11-O13-H27 -180° | 0.186 |